## Enthalpies of homolysis, computed (gas phase, 298.15 K, from a machine-learned potential, ±2 kJ/mol)

### FCOc1cccnn1

bond: radicals formed | enthalpy of homolysis (kJ/mol)
C-F: [F] + [CH2]Oc1cccnn1 | 481
C-H: FCOc1[c]ccnn1 + [H] | 473
C-H: FCOc1c[c]cnn1 + [H] | 468
C-H: FCOc1cc[c]nn1 + [H] | 460
C-H: F[CH]Oc1cccnn1 + [H] | 422
C-O: [O]CF + [c]1cccnn1 | 418
C-O: [CH2]F + [O]c1cccnn1 | 349

### FCOc1ccnnn1

C-F: [F] + [CH2]Oc1ccnnn1 | 480
C-H: FCOc1[c]cnnn1 + [H] | 474
C-H: FCOc1c[c]nnn1 + [H] | 457
C-H: F[CH]Oc1ccnnn1 + [H] | 424
C-O: [O]CF + [c]1ccnnn1 | 416
C-O: [CH2]F + [O]c1ccnnn1 | 326

### FCc1cnncn1

C-H: FCc1cnn[c]n1 + [H] | 462
C-H: FCc1[c]nncn1 + [H] | 461
C-F: [F] + [CH2]c1cnncn1 | 417
C-C: [CH2]F + [c]1cnncn1 | 410
C-H: F[CH]c1cnncn1 + [H] | 370

### FCc1nc(F)ns1

C-F: FCc1n[c]ns1 + [F] | 538
C-C: [CH2]F + Fc1n[c]sn1 | 443
C-F: [F] + [CH2]c1nc(F)ns1 | 410
C-H: F[CH]c1nc(F)ns1 + [H] | 369

### Fc1ccccc1CS

C-F: [F] + SCc1[c]cccc1 | 530
C-H: Fc1[c]cccc1CS + [H] | 482
C-H: Fc1cc[c]cc1CS + [H] | 475
C-H: Fc1c[c]ccc1CS + [H] | 474
C-H: Fc1ccc[c]c1CS + [H] | 473
C-C: Fc1[c]cccc1 + [CH2]S | 413
S-H: Fc1ccccc1C[S] + [H] | 367
C-H: Fc1ccccc1[CH]S + [H] | 359
C-S: [CH2]c1ccccc1F + [SH] | 261